**Length of the C=O bond by substituent, calculated (isolated molecules)**

substituent: molecule; length of the C=O bond (Å)
trifluoromethyl: O=C(CCO)CC(F)(F)F; 1.212
bromo: O=C(CBr)CCO; 1.213
2-oxopropyl: CC(=O)CCC(=O)CCO; 1.214
cyanomethyl: N#CCCC(=O)CCO; 1.215
vinyl: C=CCC(=O)CCO; 1.215